Calculated positions (Å), relaxed molecules. Atoms in the order of the SMILES, hydrogens last

atom x y z
C1 1.057 -0.265 1.710
C2 -0.130 -0.476 1.151
C3 -0.411 -0.571 -0.323
C4 -1.426 0.482 -0.753
N5 0.793 -0.482 -1.121
C6 1.538 0.409 -1.434
O7 2.338 1.177 -1.812
H8 1.156 -0.194 2.783
H9 1.955 -0.167 1.117
H10 -1.011 -0.582 1.775
H11 -0.831 -1.557 -0.523
H12 -2.351 0.363 -0.190
H13 -1.648 0.385 -1.814
H14 -1.032 1.480 -0.564

SMILES: C=C[C@@H](C)N=C=O

atom x y z
N1 0.016 -2.642 0.021
C2 -1.054 -2.631 -0.802
O3 -1.775 -3.592 -0.989
C4 -1.345 -1.327 -1.537
N5 -0.435 -0.238 -1.265
C6 -0.725 0.708 -0.345
O7 -1.822 0.867 0.161
C8 0.450 1.617 0.053
N9 -0.009 2.764 0.811
C10 1.463 0.767 0.834
N11 1.807 1.268 2.022
O12 1.902 -0.281 0.367
H13 0.219 -3.505 0.491
H14 0.630 -1.853 0.151
H15 -2.345 -1.009 -1.255
H16 -1.351 -1.555 -2.602
H17 0.542 -0.363 -1.476
H18 0.974 1.925 -0.853
H19 -0.971 2.581 1.082
H20 -0.017 3.591 0.233
H21 1.382 2.136 2.302
H22 2.463 0.772 2.596

SMILES: NC(=O)CNC(=O)[C@@H](N)C(N)=O